Calculated bond strengths (isolated molecules, 298.15 K, from a machine-learned potential, ±0.5 kcal/mol):

**O=C(O)C1CCC(=O)C([N+](=O)[O-])C1**

bond: radicals formed; bond dissociation enthalpy (kcal/mol)
O-H: [O]C(=O)C1CCC(=O)C([N+](=O)[O-])C1 + hydrogen atom ([H]); 111.2
C-O: O=[C]C1CCC(=O)C([N+](=O)[O-])C1 + hydroxyl radical ([OH]); 110.3
C-H: O=C(O)C1[CH]C([N+](=O)[O-])C(=O)CC1 + hydrogen atom ([H]); 100.2
C-H: O=C(O)C1[CH]CC(=O)C([N+](=O)[O-])C1 + hydrogen atom ([H]); 99.6
C-H: O=C1CCC(C(=O)O)C[C]1[N+](=O)[O-] + hydrogen atom ([H]); 94.4
C-H: O=C(O)[C]1CCC(=O)C([N+](=O)[O-])C1 + hydrogen atom ([H]); 92.6
C-H: O=C(O)C1C[CH]C(=O)C([N+](=O)[O-])C1 + hydrogen atom ([H]); 91.8
C-C: O=[C]O + O=C1CC[CH]CC1[N+](=O)[O-]; 91.3
C-N: O=C1[CH]CC(C(=O)O)CC1 + O=[N+][O-]; 49.8

**CC(=O)Oc1cc(Br)on1**

C-H: CC(=O)Oc1[c]c(Br)on1 + hydrogen atom ([H]); 122.5
C-O: CC([O])=O + Brc1c[c]no1; 102.4
C-H: [CH2]C(=O)Oc1cc(Br)on1 + hydrogen atom ([H]); 98.4
C-C: methyl radical ([CH3]) + O=[C]Oc1cc(Br)on1; 95.4
C-Br: CC(=O)Oc1c[c]on1 + bromine atom ([Br]); 84.4
C-O: acetyl radical (C[C]=O) + [O]c1cc(Br)on1; 79.0

**CC(=O)Nc1cc(C2CC2)ccn1**

C-H: CC(=O)Nc1cc(C2CC2)[c]cn1 + hydrogen atom ([H]); 114.1
C-C: CC(=O)Nc1c[c]ccn1 + [CH]1CC1; 113.9
C-H: CC(=O)Nc1[c]c(C2CC2)ccn1 + hydrogen atom ([H]); 113.3
C-N: CC([NH])=O + [c]1cc(C2CC2)ccn1; 111.5
C-H: CC(=O)Nc1cc(C2[CH]C2)ccn1 + hydrogen atom ([H]); 108.5
C-H: CC(=O)Nc1cc(C2CC2)c[c]n1 + hydrogen atom ([H]); 107.9
N-H: CC(=O)[N]c1cc(C2CC2)ccn1 + hydrogen atom ([H]); 104.8
C-H: CC(=O)Nc1cc([C]2CC2)ccn1 + hydrogen atom ([H]); 99.4
C-H: [CH2]C(=O)Nc1cc(C2CC2)ccn1 + hydrogen atom ([H]); 97.9
C-C: methyl radical ([CH3]) + O=[C]Nc1cc(C2CC2)ccn1; 88.5
C-N: acetyl radical (C[C]=O) + [NH]c1cc(C2CC2)ccn1; 87.9

**CN(Cc1ccccc1)C(=O)CCl**

C-H: CN(Cc1cc[c]cc1)C(=O)CCl + hydrogen atom ([H]); 112.9
C-H: CN(Cc1c[c]ccc1)C(=O)CCl + hydrogen atom ([H]); 112.6
C-H: CN(Cc1[c]cccc1)C(=O)CCl + hydrogen atom ([H]); 112.5
C-C: [CH2]N(C)C(=O)CCl + phenyl radical ([c]1ccccc1); 96.0
C-H: CN(Cc1ccccc1)C(=O)[CH]Cl + hydrogen atom ([H]); 93.8
C-H: [CH2]N(Cc1ccccc1)C(=O)CCl + hydrogen atom ([H]); 93.4
C-N: C[N]Cc1ccccc1 + O=[C]CCl; 91.7
C-N: methyl radical ([CH3]) + O=C(CCl)[N]Cc1ccccc1; 90.2
C-H: CN([CH]c1ccccc1)C(=O)CCl + hydrogen atom ([H]); 86.3
C-C: CN([C]=O)Cc1ccccc1 + [CH2]Cl; 81.3
C-Cl: [CH2]C(=O)N(C)Cc1ccccc1 + chlorine atom ([Cl]); 78.6
C-N: C[N]C(=O)CCl + benzyl radical ([CH2]c1ccccc1); 78.3

**CC(=O)OC1CCCCC1O**

O-H: CC(=O)OC1CCCCC1[O] + hydrogen atom ([H]); 107.7
C-H: CC(=O)O[C]1CCCCC1O + hydrogen atom ([H]); 100.7
C-H: CC(=O)OC1[CH]CCCC1O + hydrogen atom ([H]); 100.5
C-H: CC(=O)OC1CCC[CH]C1O + hydrogen atom ([H]); 100.2
C-O: acetyl radical (C[C]=O) + [O]C1CCCCC1O; 99.9
C-H: CC(=O)OC1C[CH]CCC1O + hydrogen atom ([H]); 99.3
C-H: CC(=O)OC1CC[CH]CC1O + hydrogen atom ([H]); 99.2
C-H: [CH2]C(=O)OC1CCCCC1O + hydrogen atom ([H]); 98.9
C-O: CC(=O)OC1[CH]CCCC1 + hydroxyl radical ([OH]); 97.6
C-C: methyl radical ([CH3]) + O=[C]OC1CCCCC1O; 93.8
C-O: CC([O])=O + OC1[CH]CCCC1; 92.2
C-H: CC(=O)OC1CCCC[C]1O + hydrogen atom ([H]); 91.8

**CN(C)c1cc2cccc(N)c2[nH]1**

C-H: CN(C)c1[c]c2cccc(N)c2[nH]1 + hydrogen atom ([H]); 119.0
C-H: CN(C)c1cc2cc[c]c(N)c2[nH]1 + hydrogen atom ([H]); 113.5
C-H: CN(C)c1cc2[c]ccc(N)c2[nH]1 + hydrogen atom ([H]); 113.0
C-H: CN(C)c1cc2c[c]cc(N)c2[nH]1 + hydrogen atom ([H]); 111.9
C-N: CN(C)c1cc2ccc[c]c2[nH]1 + amino radical ([NH2]); 103.0
C-N: C[N]C + Nc1cccc2c[c][nH]c12; 101.8
C-H: [CH2]N(C)c1cc2cccc(N)c2[nH]1 + hydrogen atom ([H]); 92.2
N-H: CN(C)c1cc2cccc([NH])c2[nH]1 + hydrogen atom ([H]); 83.7
N-H: CN(C)C1=Cc2cccc(N)c2[N]1 + hydrogen atom ([H]); 78.6
C-N: methyl radical ([CH3]) + C[N]c1cc2cccc(N)c2[nH]1; 61.4

**C=CCC(=O)CSC**

C-H: [CH]=CCC(=O)CSC + hydrogen atom ([H]); 111.3
C-H: C=[C]CC(=O)CSC + hydrogen atom ([H]); 108.2
C-H: [CH2]SCC(=O)CC=C + hydrogen atom ([H]); 94.6
C-C: vinyl radical ([CH]=C) + [CH2]C(=O)CSC; 94.2
C-H: C=CCC(=O)[CH]SC + hydrogen atom ([H]); 84.4
C-H: C=C[CH]C(=O)CSC + hydrogen atom ([H]); 80.3
C-C: C=CC[C]=O + [CH2]SC; 76.5
C-S: C=CCC(=O)C[S] + methyl radical ([CH3]); 75.2
C-C: allyl radical ([CH2]C=C) + CSC[C]=O; 69.7
C-S: [CH2]C(=O)CC=C + C[S]; 67.8

**N#CC1CCN(C=O)C(=O)C1**

C-C: [C]#N + O=CN1CC[CH]CC1=O; 116.1
C-H: N#CC1[CH]CN(C=O)C(=O)C1 + hydrogen atom ([H]); 101.0
C-N: N#CC1CC[N]C(=O)C1 + formyl radical ([CH]=O); 99.4
C-H: N#CC1CCN([C]=O)C(=O)C1 + hydrogen atom ([H]); 97.5
C-H: N#CC1[CH]C(=O)N(C=O)CC1 + hydrogen atom ([H]); 94.4
C-H: N#CC1C[CH]N(C=O)C(=O)C1 + hydrogen atom ([H]); 93.7
C-H: N#C[C]1CCN(C=O)C(=O)C1 + hydrogen atom ([H]); 89.6